**Bond dissociation enthalpies (calculated, gas phase, 298.15 K, some bonds left out, ±0.02 eV)**

CC(=O)C1CC(CCO)CO1:

| bond | radicals formed | bond dissociation enthalpy (eV) |
| --- | --- | --- |
| C-C | [CH3] + O=[C]C1CC(CCO)CO1 | 3.697 |
| C-C | C[C]=O + OCCC1C[CH]OC1 | 3.393 |
| C-C | CC(=O)C1C[CH]CO1 + [CH2]CO | 3.865 |
| C-C | [CH2]C1COC(C(C)=O)C1 + [CH2]O | 3.784 |
| C-O | [CH2]CC1COC(C(C)=O)C1 + [OH] | 4.135 |
| C-H | [CH2]C(=O)C1CC(CCO)CO1 + [H] | 4.157 |
| C-H | CC(=O)[C]1CC(CCO)CO1 + [H] | 3.479 |
| C-H | CC(=O)C1[CH]C(CCO)CO1 + [H] | 4.243 |
| C-H | CC(=O)C1C[C](CCO)CO1 + [H] | 4.301 |
| C-H | CC(=O)C1CC([CH]CO)CO1 + [H] | 4.316 |
| C-H | CC(=O)C1CC(C[CH]O)CO1 + [H] | 4.080 |
| O-H | CC(=O)C1CC(CC[O])CO1 + [H] | 4.594 |
| C-H | CC(=O)C1CC(CCO)[CH]O1 + [H] | 4.126 |

CC(=O)C1CC(Cl)CS1:

| bond | radicals formed | bond dissociation enthalpy (eV) |
| --- | --- | --- |
| C-C | [CH3] + O=[C]C1CC(Cl)CS1 | 3.759 |
| C-C | C[C]=O + ClC1C[CH]SC1 | 3.277 |
| C-Cl | CC(=O)C1C[CH]CS1 + [Cl] | 3.612 |
| C-H | [CH2]C(=O)C1CC(Cl)CS1 + [H] | 4.214 |
| C-H | CC(=O)[C]1CC(Cl)CS1 + [H] | 3.535 |
| C-H | CC(=O)C1[CH]C(Cl)CS1 + [H] | 4.311 |
| C-H | CC(=O)C1C[C](Cl)CS1 + [H] | 4.182 |
| C-H | CC(=O)C1CC(Cl)[CH]S1 + [H] | 3.929 |

CC(=O)C1CC(F)C1:

| bond | radicals formed | bond dissociation enthalpy (eV) |
| --- | --- | --- |
| C-C | [CH3] + O=[C]C1CC(F)C1 | 3.683 |
| C-C | C[C]=O + FC1C[CH]C1 | 3.671 |
| C-F | CC(=O)C1C[CH]C1 + [F] | 5.041 |
| C-H | [CH2]C(=O)C1CC(F)C1 + [H] | 4.169 |
| C-H | CC(=O)[C]1CC(F)C1 + [H] | 3.983 |
| C-H | CC(=O)C1[CH]C(F)C1 + [H] | 4.398 |
| C-H | CC(=O)C1C[C](F)C1 + [H] | 4.337 |

CC(=O)C1CC(S(C)(=O)=O)Cc2cnncc21:

| bond | radicals formed | bond dissociation enthalpy (eV) |
| --- | --- | --- |
| C-C | [CH3] + CS(=O)(=O)C1Cc2cnncc2C([C]=O)C1 | 3.732 |
| C-C | C[C]=O + CS(=O)(=O)C1C[CH]c2cnncc2C1 | 3.022 |
| C-S | CC(=O)C1C[CH]Cc2cnncc21 + C[S](=O)=O | 3.085 |
| C-S | CC(=O)C1CC([S](=O)=O)Cc2cnncc21 + [CH3] | 3.157 |
| C-H | [CH2]C(=O)C1CC(S(C)(=O)=O)Cc2cnncc21 + [H] | 4.187 |
| C-H | CC(=O)[C]1CC(S(C)(=O)=O)Cc2cnncc21 + [H] | 3.741 |
| C-H | CC(=O)C1[CH]C(S(C)(=O)=O)Cc2cnncc21 + [H] | 4.379 |
| C-H | CC(=O)C1C[C](S(C)(=O)=O)Cc2cnncc21 + [H] | 4.153 |
| C-H | [CH2]S(=O)(=O)C1Cc2cnncc2C(C(C)=O)C1 + [H] | 4.515 |
| C-H | CC(=O)C1CC(S(C)(=O)=O)[CH]c2cnncc21 + [H] | 3.846 |
| C-H | CC(=O)C1CC(S(C)(=O)=O)Cc2[c]nncc21 + [H] | 4.712 |
| C-H | CC(=O)C1CC(S(C)(=O)=O)Cc2cnn[c]c21 + [H] | 4.651 |

CC(=O)C1CC1(Nc1nncc2nnnc(C(F)(F)F)c12)P(C)C:

| bond | radicals formed | bond dissociation enthalpy (eV) |
| --- | --- | --- |
| C-C | [CH3] + CP(C)C1(Nc2nncc3nnnc(C(F)(F)F)c23)CC1[C]=O | 3.841 |
| C-C | C[C]=O + CP(C)C1(Nc2nncc3nnnc(C(F)(F)F)c23)[CH]C1 | 4.250 |
| C-N | CC(=O)C1C[C]1P(C)C + [NH]c1nncc2nnnc(C(F)(F)F)c12 | 3.992 |
| C-N | CC(=O)C1CC1([NH])P(C)C + FC(F)(F)c1nnnc2cnn[c]c12 | 4.362 |
| C-F | CC(=O)C1CC1(Nc1nncc2nnnc([C](F)F)c12)P(C)C + [F] | 5.069 |
| C-P | CC(=O)C1C[C]1Nc1nncc2nnnc(C(F)(F)F)c12 + C[P]C | 3.330 |
| C-P | C[P]C1(Nc2nncc3nnnc(C(F)(F)F)c23)CC1C(C)=O + [CH3] | 3.251 |
| C-H | [CH2]C(=O)C1CC1(Nc1nncc2nnnc(C(F)(F)F)c12)P(C)C + [H] | 4.195 |
| C-H | CC(=O)[C]1CC1(Nc1nncc2nnnc(C(F)(F)F)c12)P(C)C + [H] | 4.735 |
| C-H | CC(=O)C1[CH]C1(Nc1nncc2nnnc(C(F)(F)F)c12)P(C)C + [H] | 4.758 |
| N-H | CC(=O)C1CC1([N]c1nncc2nnnc(C(F)(F)F)c12)P(C)C + [H] | 4.116 |
| C-H | CC(=O)C1CC1(Nc1nn[c]c2nnnc(C(F)(F)F)c12)P(C)C + [H] | 4.840 |
| C-H | [CH2]P(C)C1(Nc2nncc3nnnc(C(F)(F)F)c23)CC1C(C)=O + [H] | 4.256 |